## Conformers (calculated, gas phase, atoms numbered as in the SMILES, hydrogens last, machine-learned potential, ±0.1 kcal/mol)

### CC#CC[C@H](O)[C@@H](O)[N+](=O)[O-]

conformer: shape, relative energy (kcal/mol)
- 1: C3-C4-C5-O6 -177°; C4-C5-O6-H18 177°; C4-C5-C7-O8 73°; C5-C7-O8-H20 35°; C5-C7-N9-O10 -73°; hydrogen bond O6-H···O10 2.22 Å; hydrogen bond O8-H···O6 2.15 Å, 0.00
- 2: C3-C4-C5-O6 -177°; C4-C5-O6-H18 176°; C4-C5-C7-O8 74°; C5-C7-O8-H20 35°; C5-C7-N9-O10 -73°; hydrogen bond O6-H···O10 2.22 Å; hydrogen bond O8-H···O6 2.14 Å, 0.00
- 3: C3-C4-C5-O6 -55°; C4-C5-O6-H18 48°; C4-C5-C7-O8 68°; C5-C7-O8-H20 50°; C5-C7-N9-O10 -107°, 0.41
- 4: C3-C4-C5-O6 -176°; C4-C5-O6-H18 -78°; C4-C5-C7-O8 -72°; C5-C7-O8-H20 49°; C5-C7-N9-O10 63°; hydrogen bond O6-H···O10 2.05 Å, 0.57
- 5: C3-C4-C5-O6 55°; C4-C5-O6-H18 -62°; C4-C5-C7-O8 -62°; C5-C7-O8-H20 116°; C5-C7-N9-O10 -115°; hydrogen bond O8-H···O10 1.93 Å, 2.10

### Cc1c[nH]c(CN)n1

- 1: N4-C5-C6-N7 -28°; C5-C6-N7-H16 166°, 0.00
- 2: N4-C5-C6-N7 179°; C5-C6-N7-H16 57°, 1.93

### CC(=O)NCC=[N+]=[N-]

- 1: C1-C2-N4-C5 176°; C2-N4-C5-C6 -71°; N4-C5-C6-N7 -96°, 0.00
- 2: C1-C2-N4-C5 176°; C2-N4-C5-C6 -75°; N4-C5-C6-N7 93°, 0.34
- 3: C1-C2-N4-C5 175°; C2-N4-C5-C6 -74°; N4-C5-C6-N7 94°, 0.61
- 4: C1-C2-N4-C5 174°; C2-N4-C5-C6 -80°; N4-C5-C6-N7 -13°, 1.90
- 5: C1-C2-N4-C5 11°; C2-N4-C5-C6 74°; N4-C5-C6-N7 -110°, 3.18

### O=C(/C=C\c1cccs1)OCC1CC1

- 1: O1-C2-C3-C4 0°; C3-C4-C5-C6 0°; O1-C2-O10-C11 -2°; C2-O10-C11-C12 -95°; O10-C11-C12-C13 85°, 0.00
- 2: O1-C2-C3-C4 -1°; C3-C4-C5-C6 1°; O1-C2-O10-C11 0°; C2-O10-C11-C12 -79°; O10-C11-C12-C13 -146°, 0.00
- 3: O1-C2-C3-C4 3°; C3-C4-C5-C6 -3°; O1-C2-O10-C11 -3°; C2-O10-C11-C12 -93°; O10-C11-C12-C13 86°, 0.01
- 4: O1-C2-C3-C4 -2°; C3-C4-C5-C6 2°; O1-C2-O10-C11 -1°; C2-O10-C11-C12 176°; O10-C11-C12-C13 -152°, 0.14
- 5: O1-C2-C3-C4 -140°; C3-C4-C5-C6 37°; O1-C2-O10-C11 3°; C2-O10-C11-C12 176°; O10-C11-C12-C13 -151°, 2.75